Reaction enthalpies from bond strengths, calculated (isolated molecules, 298.15 K, bond dissociation enthalpies in kcal/mol, machine-learned potential, ±0.5 kcal/mol)

NC(=O)C=CCC(F)(F)F + bromine, BrBr → NC(=O)C=CBr + FC(F)(F)CBr; broken C-C in NC(=O)C=CCC(F)(F)F 103.4, Br-Br in bromine, BrBr 46.0; formed C-Br in NC(=O)C=CBr 79.7, C-Br in FC(F)(F)CBr 68.9; ΔH 149.4 - 148.6 = 0.8 kcal/mol

NC(=O)C=CCCc1ccccc1 + hydrogen, [H][H] → CCC=CC(N)=O + benzene, c1ccccc1; broken C-C in NC(=O)C=CCCc1ccccc1 103.5, H-H in hydrogen, [H][H] 104.1; formed C-H in CCC=CC(N)=O 101.9, C-H in benzene, c1ccccc1 112.6; ΔH 207.6 - 214.5 = -6.9 kcal/mol

NC(=O)C=CC[SiH3] + hydrogen chloride, Cl → [SiH3]CCl + C=CC(N)=O; broken C-C in NC(=O)C=CC[SiH3] 100.0, Cl-H in hydrogen chloride, Cl 103.0; formed C-Cl in [SiH3]CCl 80.0, C-H in C=CC(N)=O 110.9; ΔH 203.0 - 190.9 = 12.1 kcal/mol